## Calculated reaction enthalpies from bond strengths (gas phase, 298.15 K, bond dissociation enthalpies in kJ/mol, from a machine-learned potential, ±2 kJ/mol)

NCCOC(=O)C(O)S + OO → O=C(O)C(O)S + NCCOO
Broken: C-O in NCCOC(=O)C(O)S 424, O-O in OO 210
Formed: C-O in O=C(O)C(O)S 460, O-O in NCCOO 190
ΔH = 634 - 650 = -16 kJ/mol

O=C(OCBr)C(O)S + F → O=C(OCF)C(O)S + Br
Broken: C-Br in O=C(OCBr)C(O)S 283, F-H in F 570
Formed: C-F in O=C(OCF)C(O)S 480, Br-H in Br 365
ΔH = 853 - 845 = 8 kJ/mol

O=C(OCCO)C(O)O + Cl → OC(O)Cl + O=COCCO
Broken: C-C in O=C(OCCO)C(O)O 380, Cl-H in Cl 431
Formed: C-Cl in OC(O)Cl 362, C-H in O=COCCO 414
ΔH = 811 - 776 = 35 kJ/mol

O=C(OCCl)C(O)S + CCl → CCOC(=O)C(O)S + ClCl
Broken: C-Cl in O=C(OCCl)C(O)S 343, C-Cl in CCl 350
Formed: C-C in CCOC(=O)C(O)S 382, Cl-Cl in ClCl 242
ΔH = 693 - 624 = 69 kJ/mol

O=C(OCF)C(O)O + N → NC(O)O + O=COCF
Broken: C-C in O=C(OCF)C(O)O 376, N-H in N 449
Formed: C-N in NC(O)O 395, C-H in O=COCF 413
ΔH = 825 - 808 = 17 kJ/mol

O=C(OCO)C(O)CO + CCl → COC(=O)C(O)CO + OCCl
Broken: O-C in O=C(OCO)C(O)CO 399, C-Cl in CCl 350
Formed: O-C in COC(=O)C(O)CO 382, C-Cl in OCCl 348
ΔH = 749 - 730 = 19 kJ/mol

O=C(OCO)C(O)Cl + O → OO + O=C(CCl)OCO
Broken: O-C in O=C(OCO)C(O)Cl 378, O-H in O 496
Formed: O-O in OO 210, C-H in O=C(CCl)OCO 382
ΔH = 874 - 592 = 282 kJ/mol